# Computed heats of reaction (isolated molecules, 298.15 K, ±0.7 kcal/mol)

reaction	type	ΔH (kcal/mol)	Gibbs energy of reaction (kcal/mol)	log10 K
O=[N+]([O-])c1ccc(CP)cc1 + ClCl → O=[N+]([O-])c1ccc(CP)c(Cl)c1 + Cl	chlorination of the aromatic ring	-28.7	-27.8	20.4
CSC1COC1 + OO → CS(=O)C1COC1 + O	oxidation of the sulfur atom with hydrogen peroxide	-51.9	-50.4	36.9
SCSCS + ClCl → SCSC(S)Cl + Cl	chlorination of a saturated carbon	-25.6	-25.4	18.6
O=[N+]([O-])c1cc2ccccc2[nH]1 + O[N+](=O)[O-] → O=[N+]([O-])c1[nH]c2ccccc2c1[N+](=O)[O-] + O	nitration of the aromatic ring with nitric acid	-19.0	-17.6	12.9
C#Cc1nsnc1SC + [H][H] → C=Cc1nsnc1SC	hydrogenation of the C#C bond to C=C	-44.0	-35.3	25.9
CC(C)C(C)(C)CC(N)=O + C → CC(C)C(C)C + CCC(N)=O	exchange of groups with methane	2.9	-0.5	0.4
Nc1cc([N+](=O)[O-])no1 + ClCl → Nc1onc([N+](=O)[O-])c1Cl + Cl	chlorination of the aromatic ring	-21.7	-21.2	15.5
CN(C)N1CCC(C(C)(C)C)C1 + C → CC(C)C + CC1CCN(N(C)C)C1	exchange of groups with methane	4.2	1.5	-1.1
CC(=O)Nc1cscc1C(C)C + ClCl → CC(=O)Nc1cscc1C(C)CCl + Cl	chlorination of a saturated carbon	-28.8	-28.1	20.6
CS(=O)(=O)c1ccc(Cl)cc1 + O[N+](=O)[O-] → CS(=O)(=O)c1ccc(Cl)cc1[N+](=O)[O-] + O	nitration of the aromatic ring with nitric acid	-21.5	-19.7	14.4
COC(=O)c1cc(Cl)c(F)o1 + C → COC=O + Cc1cc(Cl)c(F)o1	exchange of groups with methane	5.5	3.2	-2.3
CC(=O)OCC(CN)CCc1ccccc1 + ClCl → CC(=O)OC(Cl)C(CN)CCc1ccccc1 + Cl	chlorination of a saturated carbon	-30.1	-29.8	21.8